Geometry and vibrations of N#CCCCCOP(=O)(O)O, C5H10NO4P (calculated, gas phase, Å, at the energy minimum):

21
N#CCCCCOP(=O)(O)O C5H10NO4P
C 1.813 0.167 1.032
O -0.849 0.807 -0.035
H 1.293 1.116 1.152
C 0.972 -0.854 1.651
H 2.590 0.726 -0.871
C -0.206 0.658 -1.317
O -2.698 0.838 1.554
H 1.146 -0.637 -2.308
O -3.220 0.473 -0.945
H 0.257 1.622 -1.532
O -2.132 -1.312 0.469
H -0.964 0.465 -2.074
C 0.830 -0.447 -1.280
H 2.753 0.224 1.578
N 0.260 -1.660 2.077
P -2.311 0.211 0.156
H -3.257 1.611 1.444
H 0.355 -1.364 -0.927
H 2.759 -0.983 -0.518
C 2.073 -0.138 -0.450
H -1.465 -1.521 1.143

Harmonic vibrations (cm^-1): 42, 63, 95, 126, 155, 176, 184, 207, 288, 320, 364, 374, 387, 448, 456, 507, 526, 576, 579, 760, 793, 815, 887, 924, 949, 968, 979, 1020, 1056, 1076, 1096, 1116, 1135, 1227, 1234, 1312, 1319, 1347, 1366, 1392, 1410, 1428, 1474, 1486, 1497, 1527, 2296, 3046, 3049, 3058, 3076, 3090, 3100, 3117, 3129, 3637, 3860
Zero-point energy: 4.459 eV
Entropy at 298.15 K (vibrations below 60 cm^-1 counted as 60): 453.6 J/(mol K)
Rotational constants (GHz): 1.552, 0.749, 0.611